Electron affinities of radicals, calculated (isolated molecules, 298.15 K, ±2 kJ/mol)

| radical | anion | electron affinity (kJ/mol) |
| --- | --- | --- |
| [C]#CC(Cl)Cl | [C-]#CC(Cl)Cl | 367.2 |
| [CH2]C(=O)C(CCC(C)(C)C)CC1CC1 | [CH2-]C(=O)C(CCC(C)(C)C)CC1CC1 | 195.9 |
| CC(=O)[C](CCC(C)(C)C)CC1CC1 | CC(=O)[C-](CCC(C)(C)C)CC1CC1 | 151.6 |
| [S]C(=S)CCl | S=C([S-])CCl | 291.6 |
| [CH2]C(=O)c1ccc2cccc(S(C)(=O)=O)c2c1 | [CH2-]C(=O)c1ccc2cccc(S(C)(=O)=O)c2c1 | 232.3 |
| [CH2]S(=O)(=O)c1cccc2ccc(C(C)=O)cc12 | [CH2-]S(=O)(=O)c1cccc2ccc(C(C)=O)cc12 | 261.8 |
| COc1cccc(C(=O)[CH]OC(C)=O)c1 | COc1cccc(C(=O)[CH-]OC(C)=O)c1 | 219.0 |
| [CH2]C(=O)OCC(=O)c1cccc(OC)c1 | [CH2-]C(=O)OCC(=O)c1cccc(OC)c1 | 230.9 |
| [C]#CC1CCN(C(=O)OC)C1 | [C-]#CC1CCN(C(=O)OC)C1 | 312.1 |
| [CH2]C(=O)Oc1cc(C)nc(C=C)n1 | C=Cc1nc(C)cc(OC([CH2-])=O)n1 | 248.2 |
| C=C[C](OC(=O)CC=O)S(C)(=O)=O | C=C[C-](OC(=O)CC=O)S(C)(=O)=O | 221.4 |
| C=CC(OC(=O)[CH]C=O)S(C)(=O)=O | C=CC(OC(=O)[CH-]C=O)S(C)(=O)=O | 346.4 |
| [CH2]S(=O)(=O)C(C=C)OC(=O)CC=O | C=CC(OC(=O)CC=O)S([CH2-])(=O)=O | 269.8 |
| N#Cc1c([O])sc2cc(N)cc(NNC(F)F)c12 | N#Cc1c([O-])sc2cc(N)cc(NNC(F)F)c12 | 281.7 |
| N#Cc1c(O)sc2cc([NH])cc(NNC(F)F)c12 | N#Cc1c(O)sc2cc([NH-])cc(NNC(F)F)c12 | 223.8 |
| N#Cc1c(O)sc2cc(N)cc([N]NC(F)F)c12 | N#Cc1c(O)sc2cc(N)cc([N-]NC(F)F)c12 | 207.1 |
| N#Cc1c(O)sc2cc(N)cc(N[N]C(F)F)c12 | N#Cc1c(O)sc2cc(N)cc(N[N-]C(F)F)c12 | 191.3 |